# Isomers of C8H15NO3Si, calculated (gas phase, 298.15 K, ±1 kJ/mol)

isomer: enthalpy above the lowest of these (kJ/mol)
C[Si](C)(C)[C@@H]1CC[C@@H]([N+](=O)[O-])C1=O: 3
C[Si](C)(C)[C@@H]1CC[C@H]([N+](=O)[O-])C1=O: 0